## Vibrations, calculated (gas phase, harmonic)

### C[C@@H]1SC[C@@H](C#N)[C@](C)([N+](=O)[O-])[C@@H]1C#CN1CCC(C(F)F)CC1, C16H21F2N3O2S

Vibrational wavenumbers, cm⁻¹: 7, 18, 29, 35, 66, 69, 82, 91, 95, 130, 137, 157, 183, 186, 209, 217, 224, 242, 255, 266, 283, 287, 302, 316, 337, 348, 365, 387, 421, 437, 448, 458, 488, 521, 528, 538, 567, 586, 607, 634, 658, 692, 708, 739, 758, 791, 796, 801, 866, 878, 901, 914, 934, 957, 966, 973, 1011, 1015, 1024, 1040, 1059, 1061, 1081, 1096, 1118, 1135, 1142, 1152, 1163, 1171, 1175, 1203, 1221, 1228, 1242, 1248, 1265, 1272, 1278, 1320, 1335, 1336, 1336, 1344, 1356, 1358, 1369, 1384, 1391, 1394, 1401, 1414, 1419, 1423, 1425, 1430, 1477, 1496, 1497, 1498, 1504, 1505, 1509, 1520, 1525, 1606, 2291, 2296, 2988, 3033, 3043, 3046, 3056, 3056, 3064, 3064, 3066, 3070, 3089, 3090, 3093, 3097, 3122, 3122, 3124, 3130, 3134, 3143, 3159
Zero-point energy: 227.6 kcal/mol
Entropy at 298.15 K (vibrations below 60 cm^-1 counted as 60): 681.9 J/(mol K)
Rotational constants (GHz): 0.381, 0.117, 0.109

### C[C@@](c1nnsn1)([C@H]1CS[C@@H](C)SC1)[Si](C)(C)C, C11H21N3S3Si

Vibrational wavenumbers, cm⁻¹: 38, 45, 56, 67, 80, 88, 120, 138, 162, 169, 174, 193, 198, 208, 228, 229, 232, 241, 248, 270, 284, 293, 293, 315, 322, 335, 348, 420, 462, 501, 552, 601, 621, 633, 656, 687, 697, 704, 706, 730, 767, 772, 779, 790, 813, 827, 839, 865, 867, 871, 874, 884, 914, 991, 996, 1023, 1067, 1087, 1094, 1102, 1139, 1151, 1161, 1200, 1216, 1262, 1276, 1284, 1291, 1293, 1296, 1301, 1327, 1360, 1379, 1409, 1417, 1453, 1457, 1461, 1463, 1467, 1469, 1472, 1475, 1480, 1496, 1501, 1503, 1511, 3025, 3028, 3030, 3038, 3042, 3046, 3052, 3069, 3074, 3098, 3106, 3107, 3108, 3109, 3110, 3113, 3120, 3123, 3125, 3126, 3129
Zero-point energy: 196.3 kcal/mol
Entropy at 298.15 K (vibrations below 60 cm^-1 counted as 60): 636.9 J/(mol K)
Rotational constants (GHz): 0.422, 0.222, 0.173

### C[C@@H]1SC[C@@H](CNc2ccccc2)[C@@H]2C[C@H](N(C)c3ccon3)[C@@H]21, C19H25N3OS

Vibrational wavenumbers, cm⁻¹: 18, 30, 38, 48, 56, 69, 91, 94, 119, 154, 158, 166, 200, 223, 246, 250, 260, 284, 314, 326, 345, 366, 384, 406, 412, 418, 430, 471, 515, 525, 565, 581, 587, 624, 632, 649, 674, 702, 707, 715, 724, 761, 763, 764, 784, 814, 830, 857, 883, 885, 891, 908, 926, 928, 951, 961, 973, 986, 989, 994, 1008, 1013, 1043, 1046, 1052, 1062, 1079, 1091, 1102, 1107, 1121, 1142, 1149, 1159, 1170, 1172, 1181, 1199, 1200, 1216, 1222, 1238, 1253, 1268, 1270, 1274, 1284, 1292, 1298, 1334, 1349, 1356, 1358, 1361, 1365, 1385, 1389, 1396, 1412, 1428, 1458, 1460, 1470, 1476, 1491, 1503, 1505, 1507, 1521, 1525, 1536, 1547, 1552, 1626, 1636, 1657, 2951, 2977, 2992, 3004, 3029, 3050, 3051, 3058, 3062, 3071, 3102, 3106, 3115, 3119, 3128, 3146, 3146, 3168, 3179, 3189, 3203, 3210, 3266, 3293, 3534
Zero-point energy: 261.5 kcal/mol
Entropy at 298.15 K (vibrations below 60 cm^-1 counted as 60): 647.0 J/(mol K)
Rotational constants (GHz): 0.409, 0.110, 0.102

### C[C@@H]1SC[C@@H](CNc2ccccc2)[C@H]2C[C@H](N(C)c3ccon3)[C@@H]21, C19H25N3OS

Vibrational wavenumbers, cm⁻¹: 22, 33, 41, 47, 66, 80, 97, 109, 124, 139, 156, 182, 192, 201, 219, 245, 254, 273, 315, 317, 355, 370, 392, 405, 411, 416, 456, 482, 514, 518, 558, 588, 612, 625, 633, 646, 665, 679, 703, 713, 731, 748, 763, 768, 816, 831, 852, 855, 884, 886, 895, 900, 908, 930, 945, 963, 974, 986, 990, 996, 1004, 1011, 1028, 1045, 1048, 1065, 1074, 1088, 1092, 1108, 1118, 1143, 1150, 1156, 1169, 1170, 1181, 1200, 1204, 1217, 1224, 1237, 1254, 1259, 1264, 1280, 1291, 1297, 1317, 1340, 1347, 1350, 1356, 1362, 1380, 1390, 1406, 1409, 1420, 1431, 1457, 1461, 1466, 1476, 1491, 1497, 1500, 1504, 1517, 1522, 1536, 1538, 1551, 1622, 1637, 1657, 2946, 2999, 3001, 3027, 3030, 3032, 3042, 3051, 3072, 3082, 3089, 3093, 3122, 3122, 3137, 3140, 3163, 3167, 3179, 3190, 3204, 3210, 3267, 3293, 3520
Zero-point energy: 261.6 kcal/mol
Entropy at 298.15 K (vibrations below 60 cm^-1 counted as 60): 644.4 J/(mol K)
Rotational constants (GHz): 0.419, 0.113, 0.110

### C[C@@H]1SC[C@@H](CNc2ccccc2)[C@H]2C[C@H](N(C)c3ccon3)[C@H]21, C19H25N3OS

Vibrational wavenumbers, cm⁻¹: 15, 25, 34, 46, 56, 65, 84, 97, 123, 140, 164, 186, 209, 213, 224, 241, 250, 277, 301, 320, 335, 369, 392, 404, 405, 414, 439, 485, 503, 512, 523, 566, 591, 614, 627, 637, 653, 688, 704, 725, 736, 765, 775, 777, 808, 830, 854, 872, 884, 890, 894, 909, 924, 932, 950, 973, 974, 979, 988, 991, 1012, 1022, 1027, 1036, 1046, 1065, 1075, 1084, 1097, 1108, 1130, 1137, 1148, 1153, 1165, 1170, 1187, 1188, 1199, 1202, 1210, 1233, 1247, 1250, 1265, 1275, 1282, 1289, 1292, 1314, 1333, 1345, 1347, 1361, 1362, 1386, 1394, 1397, 1408, 1418, 1454, 1464, 1468, 1469, 1489, 1493, 1502, 1503, 1504, 1505, 1531, 1536, 1543, 1622, 1639, 1655, 2991, 2993, 3014, 3020, 3036, 3042, 3043, 3065, 3068, 3080, 3090, 3107, 3115, 3119, 3123, 3136, 3160, 3162, 3181, 3189, 3200, 3211, 3268, 3292, 3590
Zero-point energy: 261.2 kcal/mol
Entropy at 298.15 K (vibrations below 60 cm^-1 counted as 60): 649.3 J/(mol K)
Rotational constants (GHz): 0.279, 0.150, 0.119

### C[C@@H]1SC[C@H](CNc2ccccc2)[C@@H]2C[C@@H](N(C)c3ccon3)[C@@H]21, C19H25N3OS

Vibrational wavenumbers, cm⁻¹: 14, 22, 34, 42, 52, 55, 82, 114, 135, 163, 178, 183, 196, 209, 227, 241, 270, 274, 298, 310, 336, 364, 375, 398, 414, 427, 443, 466, 485, 511, 522, 552, 583, 593, 614, 629, 646, 670, 703, 712, 754, 758, 763, 782, 808, 810, 829, 830, 882, 888, 904, 909, 917, 931, 936, 971, 974, 981, 992, 1007, 1011, 1014, 1036, 1038, 1047, 1060, 1071, 1096, 1100, 1102, 1125, 1139, 1145, 1153, 1169, 1171, 1171, 1177, 1192, 1201, 1227, 1238, 1242, 1258, 1267, 1273, 1287, 1300, 1303, 1332, 1343, 1347, 1357, 1358, 1364, 1370, 1397, 1406, 1414, 1433, 1458, 1466, 1469, 1487, 1489, 1495, 1497, 1500, 1506, 1514, 1530, 1546, 1547, 1630, 1639, 1656, 3014, 3024, 3033, 3033, 3036, 3040, 3047, 3059, 3069, 3086, 3092, 3107, 3111, 3116, 3122, 3131, 3152, 3164, 3181, 3191, 3200, 3211, 3264, 3288, 3611
Zero-point energy: 261.2 kcal/mol
Entropy at 298.15 K (vibrations below 60 cm^-1 counted as 60): 647.5 J/(mol K)
Rotational constants (GHz): 0.604, 0.097, 0.094